## Enthalpies of isomers, calculated (gas phase, 298.15 K)

### C6H6BrF6NO (±0.2 kcal/mol)

isomer: enthalpy above the lowest of these (kcal/mol)
FC(F)(F)O[C@H]1C[C@@H](Br)N(C(F)(F)F)C1: 1.2
FC(F)(F)O[C@H]1C[C@H](Br)N(C(F)(F)F)C1: 0.0

### C8H13NO2 (±0.2 kcal/mol)

CC/C=N\C(=O)CCC(C)=O: 1.0
CC/C=N/C(=O)CCC(C)=O: 0.0

### C6H11NO3 (±0.5 kcal/mol)

CO[C@H]1C[C@H](CN)OC1=O: 12.4
NC[C@H]1C[C@H](CO)OC1=O: 0.0

### C8H12F3NO3 (±0.7 kcal/mol)

CC[C@H]1CC[C@@](O)(C(F)(F)F)[C@@H]1[N+](=O)[O-]: 78.1
C[C@H]1C[C@H]([N+](=O)[O-])CC[C@H]1OC(F)(F)F: 71.8
CCO[C@@]1(NC(=O)O)[C@H](C(F)(F)F)[C@H]1C: 25.3
COC(=O)[C@]1(C)C[C@H](OC(F)(F)F)CN1: 21.8
N[C@H]([C@H]1COC[C@H](C(=O)O)C1)C(F)(F)F: 15.5
O=C(OCOC(F)(F)F)N1CCCCC1: 12.1
C[C@H]1C[C@H](OC(F)(F)F)CCN1C(=O)O: 0.0